# Bonds broken and formed (calculated, isolated molecules, 298.15 K, bond dissociation enthalpies in kcal/mol, ±0.5 kcal/mol)

CSC(O)C(=O)OCN(C)C + hydrogen, [H][H] -> CN(C)COC(=O)C(O)S + methane, C; broken S-C in CSC(O)C(=O)OCN(C)C 75.8, H-H in hydrogen, [H][H] 104.1; formed S-H in CN(C)COC(=O)C(O)S 87.5, C-H in methane, C 104.7; ΔH 179.9 - 192.2 = -12.3 kcal/mol